# Bond dissociation enthalpy by substituent (calculated, gas phase, 298.15 K, from a machine-learned potential, ±0.5 kcal/mol)

| substituent | molecule | product | bond dissociation enthalpy (kcal/mol) |
| --- | --- | --- | --- |
| vinyl | C=CCOC(=O)C(O)NC(C)=O | C=CCOC(=O)[CH]NC(C)=O + [OH] | 82.4 |
| isopropyl | CC(=O)NC(O)C(=O)OCC(C)C | CC(=O)N[CH]C(=O)OCC(C)C + [OH] | 82.0 |
| carboxy | CC(=O)NC(O)C(=O)OCC(=O)O | CC(=O)N[CH]C(=O)OCC(=O)O + [OH] | 81.8 |
| methylsulfonyl | CC(=O)NC(O)C(=O)OCS(C)(=O)=O | CC(=O)N[CH]C(=O)OCS(C)(=O)=O + [OH] | 84.0 |
| dimethylamino | CC(=O)NC(O)C(=O)OCN(C)C | CC(=O)N[CH]C(=O)OCN(C)C + [OH] | 82.5 |
| hydroxy | CC(=O)NC(O)C(=O)OCO | CC(=O)N[CH]C(=O)OCO + [OH] | 80.8 |
| acetamido | CC(=O)NCOC(=O)C(O)NC(C)=O | CC(=O)N[CH]C(=O)OCNC(C)=O + [OH] | 83.4 |
| amino | CC(=O)NC(O)C(=O)OCN | CC(=O)N[CH]C(=O)OCN + [OH] | 82.3 |